Calculated bonds broken and formed (gas phase, 298.15 K, bond dissociation enthalpies in kJ/mol, ±2 kJ/mol)

C=CCNCF + OO -> C=CCO + ONCF: ΔH -88.7 kJ/mol
  broken: C-N in C=CCNCF 298.6, O-O in OO 209.5
  formed: C-O in C=CCO 331.2, N-O in ONCF 265.6

C=CCNCN(C)C + Br -> CN(C)CNCBr + C=C: ΔH 4.1 kJ/mol
  broken: C-C in C=CCNCN(C)C 389.0, Br-H in Br 364.7
  formed: C-Br in CN(C)CNCBr 287.5, C-H in C=C 462.1

C=CCNCOC(C)=O + [H][H] -> C=CCNCO + CC=O: ΔH 41.8 kJ/mol
  broken: O-C in C=CCNCOC(C)=O 418.0, H-H in [H][H] 435.4
  formed: O-H in C=CCNCO 438.7, C-H in CC=O 372.9